Reaction thermochemistry, calculated (isolated molecules, 298.15 K, from a machine-learned potential, ±3 kJ/mol)

reaction	type	reaction enthalpy (kJ/mol)	Gibbs energy of reaction (kJ/mol)
CC1CCCCC(O)C1 + ClCl ⇌ CC1CCC(Cl)CC(O)C1 + Cl	chlorination of a saturated carbon	-130.9	-127.4
CC1CCCCC(O)C1 ⇌ CC1C=CCCCC1 + O	loss of water	36.1	-12.0
c1cc2c(cn1)NCN2 + O[N+](=O)[O-] ⇌ O=[N+]([O-])c1cc2c(cn1)NCN2 + O	nitration of the aromatic ring with nitric acid	-129.9	-124.6
c1cc2c(cn1)NCN2 + ClCl ⇌ ClC1Nc2ccncc2N1 + Cl	chlorination of a saturated carbon	-165.5	-164.1
COB(O)C1CCC1 + [H][H] ⇌ CCCCB(O)OC	opening of the four-membered ring with hydrogen	-151.4	-122.0
CS(=O)(=O)C1CCCC(Cl)O1 + ClCl ⇌ CS(=O)(=O)C1CC(Cl)CC(Cl)O1 + Cl	chlorination of a saturated carbon	-113.5	-111.0
CS(=O)(=O)C1CCCC(Cl)O1 + ClCl ⇌ CS(=O)(=O)C1CCCC(Cl)(Cl)O1 + Cl	chlorination of a saturated carbon	-113.2	-109.6